# Conformers, calculated (isolated molecules, atoms numbered as in the SMILES, hydrogens last, from a machine-learned potential, ±0.1 kcal/mol)

## C[C@@H](NNc1cnno1)[Si](C)(C)C

conformer,shape,relative energy (kcal/mol)
1,C1-C2-N3-N4 -71°; C2-N3-N4-C5 -87°; N3-N4-C5-C6 15°; C1-C2-Si10-C11 -59°,0.00
2,C1-C2-N3-N4 -67°; C2-N3-N4-C5 143°; N3-N4-C5-C6 -17°; C1-C2-Si10-C11 -54°,0.20
3,C1-C2-N3-N4 67°; C2-N3-N4-C5 150°; N3-N4-C5-C6 -17°; C1-C2-Si10-C11 -167°,0.26
4,C1-C2-N3-N4 -62°; C2-N3-N4-C5 -142°; N3-N4-C5-C6 16°; C1-C2-Si10-C11 -71°,0.41
5,C1-C2-N3-N4 -163°; C2-N3-N4-C5 -142°; N3-N4-C5-C6 15°; C1-C2-Si10-C11 63°,0.59

## COC(=O)N(C#N)c1snnc1N

conformer,shape,relative energy (kcal/mol)
1,C1-O2-C3-O4 0°; O2-C3-N5-C6 -8°; C3-N5-C8-S9 28°; N11-C12-N13-H17 145°,0.00
2,C1-O2-C3-O4 0°; O2-C3-N5-C6 -2°; C3-N5-C8-S9 130°; N11-C12-N13-H17 -8°; hydrogen bond N13-H···O4 2.12 Å,0.06
3,C1-O2-C3-O4 0°; O2-C3-N5-C6 -178°; C3-N5-C8-S9 56°; N11-C12-N13-H17 146°,1.39

## CO/C=C/C=C\C=C/CC(=O)O

conformer,shape,relative energy (kcal/mol)
1,C1-O2-C3-C4 0°; C3-C4-C5-C6 -180°; C5-C6-C7-C8 -180°; C7-C8-C9-C10 170°; C8-C9-C10-O11 6°,0.00
2,C1-O2-C3-C4 175°; C3-C4-C5-C6 -180°; C5-C6-C7-C8 -178°; C7-C8-C9-C10 153°; C8-C9-C10-O11 9°,2.08
3,C1-O2-C3-C4 -173°; C3-C4-C5-C6 -180°; C5-C6-C7-C8 -178°; C7-C8-C9-C10 -87°; C8-C9-C10-O11 108°,2.33
4,C1-O2-C3-C4 -178°; C3-C4-C5-C6 180°; C5-C6-C7-C8 177°; C7-C8-C9-C10 93°; C8-C9-C10-O11 -109°,2.33
5,C1-O2-C3-C4 -1°; C3-C4-C5-C6 -39°; C5-C6-C7-C8 168°; C7-C8-C9-C10 -140°; C8-C9-C10-O11 -8°,3.34

## CC(=O)NC[P@@H][S@](C)=O

conformer,shape,relative energy (kcal/mol)
1,C1-C2-N4-C5 174°; C2-N4-C5-P6 -88°; N4-C5-P6-S7 -65°; C5-P6-S7-C8 160°; hydrogen bond N4-H···O9 2.06 Å,0.00
2,C1-C2-N4-C5 175°; C2-N4-C5-P6 -106°; N4-C5-P6-S7 -62°; C5-P6-S7-C8 161°; hydrogen bond N4-H···O9 2.02 Å,0.01
3,C1-C2-N4-C5 178°; C2-N4-C5-P6 84°; N4-C5-P6-S7 64°; C5-P6-S7-C8 150°,2.85
4,C1-C2-N4-C5 -174°; C2-N4-C5-P6 95°; N4-C5-P6-S7 77°; C5-P6-S7-C8 72°; hydrogen bond N4-H···O9 2.11 Å,3.77
5,C1-C2-N4-C5 8°; C2-N4-C5-P6 -149°; N4-C5-P6-S7 -64°; C5-P6-S7-C8 165°; hydrogen bond N4-H···O9 2.07 Å,6.02

## C[Si](C)(C)[C@@H](C(=O)O)c1ccccc1

conformer,shape,relative energy (kcal/mol)
1,C1-Si2-C5-C6 171°; Si2-C5-C6-O7 79°; C5-C6-O8-H25 177°; Si2-C5-C9-C10 -81°,0.00
2,C1-Si2-C5-C6 -77°; Si2-C5-C6-O7 -99°; C5-C6-O8-H25 -179°; Si2-C5-C9-C10 100°,1.57
3,C1-Si2-C5-C6 -167°; Si2-C5-C6-O7 -50°; C5-C6-O8-H25 3°; Si2-C5-C9-C10 112°,4.18